## Bond lengths and angles, computed (isolated molecules, atoms numbered as in the SMILES, hydrogens last)

### C[C@@H]1C[C@@H](NN)[C@H](C(N)=O)[C@@H]2C[C@@H](O)SC[C@]12S

bond     length (Å)
C1-C2    1.524
C2-C3    1.526
C3-C4    1.541
C4-N5    1.467
N5-N6    1.429
C4-C7    1.538
C7-C8    1.528
C8-N9    1.347
C8=O10   1.224
C7-C11   1.517
C11-C12  1.537
C12-C13  1.517
C13-O14  1.400
C13-S15  1.855
S15-C16  1.812
C16-C17  1.534
C17-S18  1.832
C17-C2   1.554
C17-C11  1.549

angle      value (degrees)
C1-C2-C3   111.8
C1-C2-C17  113.7
C3-C2-C17  110.5
C2-C3-C4   112.5
C3-C4-N5   113.8
C3-C4-C7   110.5
N5-C4-C7   107.7
C4-N5-N6   111.0
C4-C7-C8   114.6
C4-C7-C11  111.7
C8-C7-C11  109.5
C7-C8-N9   115.3
C7-C8-O10  121.8
N9-C8-O10  122.9

### C[C@@H]1C[C@@H](NN)[C@H](C(N)=O)[C@H]2C[C@H](O)SC[C@@]12S

bond     length (Å)
C1-C2    1.523
C2-C3    1.521
C3-C4    1.528
C4-N5    1.470
N5-N6    1.425
C4-C7    1.545
C7-C8    1.527
C8-N9    1.362
C8=O10   1.216
C7-C11   1.533
C11-C12  1.538
C12-C13  1.521
C13-O14  1.402
C13-S15  1.830
S15-C16  1.804
C16-C17  1.531
C17-S18  1.837
C17-C2   1.550
C17-C11  1.567

angle      value (degrees)
C1-C2-C3   110.9
C1-C2-C17  114.7
C3-C2-C17  109.3
C2-C3-C4   110.8
C3-C4-N5   113.8
C3-C4-C7   111.2
N5-C4-C7   106.8
C4-N5-N6   114.9
C4-C7-C8   106.5
C4-C7-C11  114.5
C8-C7-C11  111.7
C7-C8-N9   114.0
C7-C8-O10  122.9
N9-C8-O10  123.1